Computed isomers (gas phase, 298.15 K)

C8H7NO2 (±0.9 kJ/mol):

isomer	relative enthalpy (kJ/mol)
C=C/C=C(/C(=O)C#N)[C@H]1CO1	0
C=C/C=C(\C(=O)C#N)[C@H]1CO1	11

C15H32SSi (±1.1 kJ/mol):

isomer	relative enthalpy (kJ/mol)
CC(C)[C@H]1CCC[C@](C)(S)[C@H]([Si](C)(C)C)CC1	0
CC(C)[C@H]1CCC[C@@](C)(S)[C@@H]([Si](C)(C)C)CC1	5
CC(C)[C@H]1CCC[C@@](C)(S)[C@H]([Si](C)(C)C)CC1	9
CC(C)[C@H]1CCC[C@](C)(S)[C@@H]([Si](C)(C)C)CC1	15

C7H6F3NO (±2 kJ/mol):

isomer	relative enthalpy (kJ/mol)
Nc1cc(C(F)(F)F)ccc1O	0
Cc1ncccc1OC(F)(F)F	36
FC(F)(F)OCc1ccccn1	40
N#C[C@H]1CCC=C1OC(F)(F)F	107
ON(c1ccccc1)C(F)(F)F	190
CC#CC[C@](O)(C#N)C(F)(F)F	233

C8H12O3 (±0.9 kJ/mol):

isomer	relative enthalpy (kJ/mol)
C=C[C@H]1CO[C@@H](OC(C)=O)C1	0
C=C[C@H]1CO[C@H](OC(C)=O)C1	2

C15H20BrNOS (±1.2 kJ/mol):

isomer	relative enthalpy (kJ/mol)
CSc1ccc([C@H](O)C2CCCC2)c2c1C[C@@H](Br)N2	0
CSc1ccc([C@H](O)C2CCCC2)c2c1C[C@H](Br)N2	8

C9H16N2O3 (±3 kJ/mol):

isomer	relative enthalpy (kJ/mol)
CC(=O)N[C@H]1CCC[C@H](NC(C)=O)O1	0
CC(=O)O[C@H](N)C(=O)NCC1CCC1	90
CC(=O)O[C@H]1CCN(N(C)C)C(=O)C1	137
CC(=O)ON1CC[C@H](N(C)C)CC1=O	222
CC(C)(C)N1CC[C@H]([N+](=O)[O-])CC1=O	301
CC(C)(C)[C@H]1CCN([N+](=O)[O-])C(=O)C1	379